Distorted molecules: calculated positions (Å), relaxed positions (Å), forces (eV/Å, ±0.009) and work on the way back, half of force times distance (eV); atoms in the order of the SMILES, hydrogens last

## O=C[C@@H](O)C(=O)CC(F)(F)F

Positions:
O1 0.342 2.989 -1.163
C2 -0.442 2.343 -0.486
C3 -0.888 0.946 -0.901
O4 -0.138 0.505 -2.028
C5 -0.638 -0.029 0.412
O6 -1.264 0.171 1.261
C7 0.501 -1.083 0.104
C8 0.778 -1.881 1.419
F9 1.698 -2.811 1.044
F10 1.144 -1.166 2.399
F11 -0.371 -2.590 1.695
H12 -0.858 2.691 0.465
H13 -1.952 0.945 -1.049
H14 0.337 1.300 -2.377
H15 0.221 -1.659 -0.716
H16 1.474 -0.570 -0.221

Relaxed positions:
O1 0.334 2.965 -1.153
C2 -0.425 2.332 -0.461
C3 -0.832 0.926 -0.866
O4 -0.167 0.531 -2.021
C5 -0.572 0.001 0.325
O6 -1.185 0.169 1.349
C7 0.479 -1.063 0.115
C8 0.731 -1.916 1.330
F9 1.686 -2.817 1.061
F10 1.149 -1.197 2.372
F11 -0.355 -2.592 1.704
H12 -0.848 2.718 0.475
H13 -1.919 0.933 -1.004
H14 0.332 1.304 -2.324
H15 0.181 -1.703 -0.715
H16 1.414 -0.591 -0.185

Forces:
O1 -0.621 -0.536 0.616
C2 0.274 -0.284 -0.705
C3 2.208 -0.487 0.179
O4 -0.324 1.042 0.224
C5 8.802 -1.346 -14.579
O6 -8.265 1.845 12.813
C7 1.164 2.449 3.118
C8 -1.994 -1.903 -5.253
F9 0.112 0.283 1.295
F10 0.703 0.578 1.761
F11 1.128 0.634 0.604
H12 0.030 0.278 0.047
H13 -0.579 -0.084 -0.207
H14 -0.530 -0.752 0.475
H15 -0.601 -1.297 -1.007
H16 -1.508 -0.417 0.618

Work:
O1 0.012
C2 -0.005
C3 0.070
O4 0.019
C5 0.904
O6 0.235
C7 0.029
C8 0.314
F9 0.009
F10 -0.031
F11 0.011
H12 0.004
H13 -0.014
H14 0.012
H15 0.040
H16 0.061

Sum of the work: 1.672 eV. Energy above the relaxed shape: 1.588 eV

## CC#C[C@@H]1NC(=O)[C@@H]1CC#N

Positions:
C1 -1.895 -2.665 -0.271
C2 -1.476 -1.341 -0.212
C3 -1.176 -0.255 -0.171
C4 -0.646 1.297 -0.009
N5 -0.503 1.981 -1.169
C6 0.947 2.093 -0.902
O7 1.931 2.502 -1.635
C8 1.042 1.432 0.485
C9 1.773 0.112 0.580
C10 1.594 -0.591 1.847
N11 1.313 -1.008 2.872
H12 -2.832 -2.914 0.200
H13 -1.195 -3.449 0.192
H14 -1.982 -3.039 -1.424
H15 -1.307 1.709 0.621
H16 -0.916 1.926 -1.975
H17 0.966 2.137 1.207
H18 2.788 0.522 0.453
H19 1.575 -0.577 -0.342

Relaxed positions:
C1 -1.887 -2.708 -0.360
C2 -1.452 -1.320 -0.249
C3 -1.094 -0.172 -0.144
C4 -0.635 1.198 0.026
N5 -0.336 1.926 -1.215
C6 1.003 2.063 -0.979
O7 1.912 2.516 -1.619
C8 0.874 1.388 0.398
C9 1.734 0.147 0.553
C10 1.472 -0.546 1.815
N11 1.252 -1.077 2.818
H12 -2.869 -2.836 0.089
H13 -1.188 -3.365 0.152
H14 -1.944 -3.010 -1.404
H15 -1.308 1.746 0.683
H16 -0.887 2.081 -2.042
H17 1.019 2.078 1.226
H18 2.784 0.436 0.519
H19 1.550 -0.547 -0.266

Forces:
C1 0.263 -5.045 -2.448
C2 -2.200 -7.683 -0.068
C3 4.339 12.991 0.813
C4 0.003 -7.289 1.634
N5 8.273 2.374 4.369
C6 3.800 1.576 -4.779
O7 -4.613 -1.603 3.015
C8 -5.894 -1.782 -4.644
C9 0.958 0.291 -1.819
C10 0.034 1.211 -1.784
N11 -0.231 -0.867 1.577
H12 -0.488 0.455 0.047
H13 -0.530 1.443 -0.598
H14 0.096 0.931 2.637
H15 -2.168 1.489 2.669
H16 -2.763 -0.460 -5.369
H17 0.736 1.698 2.685
H18 0.264 -1.047 0.269
H19 0.122 1.316 1.794

Work:
C1 0.218
C2 -0.106
C3 0.728
C4 0.389
N5 0.525
C6 0.267
O7 0.057
C8 0.736
C9 0.011
C10 0.054
N11 -0.006
H12 0.024
H13 0.071
H14 0.042
H15 0.111
H16 0.104
H17 -0.005
H18 0.053
H19 0.086

Sum of the work: 3.361 eV. Energy above the relaxed shape: 3.662 eV